Conformers, computed (gas phase, atoms numbered as in the SMILES, hydrogens last, ±0.4 kJ/mol):

O=C(O)C=C=CCc1ccc(C(F)(F)F)cc1:

| conformer | shape | relative energy (kJ/mol) |
| --- | --- | --- |
| 1 | O1-C2-O3-H18 1°; O1-C2-C4-C5 -178°; C5-C6-C7-C8 112°; C6-C7-C8-C9 -52°; C10-C11-C12-F13 -47° | 0.0 |
| 2 | O1-C2-O3-H18 -1°; O1-C2-C4-C5 177°; C5-C6-C7-C8 -112°; C6-C7-C8-C9 -129°; C10-C11-C12-F13 147° | 0.0 |
| 3 | O1-C2-O3-H18 -1°; O1-C2-C4-C5 177°; C5-C6-C7-C8 -112°; C6-C7-C8-C9 53°; C10-C11-C12-F13 5° | 0.3 |
| 4 | O1-C2-O3-H18 0°; O1-C2-C4-C5 -1°; C5-C6-C7-C8 121°; C6-C7-C8-C9 -81°; C10-C11-C12-F13 -42° | 5.5 |
| 5 | O1-C2-O3-H18 0°; O1-C2-C4-C5 -2°; C5-C6-C7-C8 120°; C6-C7-C8-C9 -83°; C10-C11-C12-F13 67° | 5.5 |

C=C(/C=C/CC)CN:

| conformer | shape | relative energy (kJ/mol) |
| --- | --- | --- |
| 1 | C1-C2-C3-C4 -180°; C3-C4-C5-C6 -118°; C1-C2-C7-N8 0°; C2-C7-N8-H20 -59° | 0.0 |
| 2 | C1-C2-C3-C4 -175°; C3-C4-C5-C6 119°; C1-C2-C7-N8 -107°; C2-C7-N8-H20 60° | 0.5 |
| 3 | C1-C2-C3-C4 175°; C3-C4-C5-C6 0°; C1-C2-C7-N8 107°; C2-C7-N8-H20 -60° | 1.5 |
| 4 | C1-C2-C3-C4 178°; C3-C4-C5-C6 119°; C1-C2-C7-N8 -113°; C2-C7-N8-H20 176° | 3.3 |
| 5 | C1-C2-C3-C4 174°; C3-C4-C5-C6 118°; C1-C2-C7-N8 106°; C2-C7-N8-H20 55° | 6.5 |

C=C(/C=C\CC)CN:

| conformer | shape | relative energy (kJ/mol) |
| --- | --- | --- |
| 1 | C1-C2-C3-C4 -47°; C3-C4-C5-C6 -132°; C1-C2-C7-N8 117°; C2-C7-N8-H20 59° | 0.0 |
| 2 | C1-C2-C3-C4 -48°; C3-C4-C5-C6 110°; C1-C2-C7-N8 -2°; C2-C7-N8-H20 61° | 0.7 |
| 3 | C1-C2-C3-C4 -44°; C3-C4-C5-C6 108°; C1-C2-C7-N8 -115°; C2-C7-N8-H20 -175° | 2.3 |
| 4 | C1-C2-C3-C4 172°; C3-C4-C5-C6 121°; C1-C2-C7-N8 113°; C2-C7-N8-H20 55° | 3.0 |
| 5 | C1-C2-C3-C4 -170°; C3-C4-C5-C6 96°; C1-C2-C7-N8 -109°; C2-C7-N8-H20 -50° | 3.3 |

C=CC[C@@H]1CCC=C1COC:

| conformer | shape | relative energy (kJ/mol) |
| --- | --- | --- |
| 1 | C1-C2-C3-C4 118°; C2-C3-C4-C5 -62°; C7-C8-C9-O10 124°; C8-C9-O10-C11 177° | 0.0 |
| 2 | C1-C2-C3-C4 -117°; C2-C3-C4-C5 56°; C7-C8-C9-O10 131°; C8-C9-O10-C11 179° | 1.3 |
| 3 | C1-C2-C3-C4 -115°; C2-C3-C4-C5 -62°; C7-C8-C9-O10 124°; C8-C9-O10-C11 178° | 1.5 |
| 4 | C1-C2-C3-C4 119°; C2-C3-C4-C5 -63°; C7-C8-C9-O10 -116°; C8-C9-O10-C11 69° | 1.8 |
| 5 | C1-C2-C3-C4 119°; C2-C3-C4-C5 -63°; C7-C8-C9-O10 3°; C8-C9-O10-C11 -179° | 2.8 |

CSc1cccc(-c2ccccc2)c1:

| conformer | shape | relative energy (kJ/mol) |
| --- | --- | --- |
| 1 | C1-S2-C3-C4 179°; C6-C7-C8-C9 -141° | 0.0 |
| 2 | C1-S2-C3-C4 1°; C6-C7-C8-C9 -141° | 0.4 |
| 3 | C1-S2-C3-C4 56°; C6-C7-C8-C9 142° | 4.2 |
| 4 | C1-S2-C3-C4 -59°; C6-C7-C8-C9 -40° | 4.7 |

C[C@@H](c1cnccn1)[C@@H]1CCCCO[C@@H]1Nc1cnccn1:

| conformer | shape | relative energy (kJ/mol) |
| --- | --- | --- |
| 1 | C1-C2-C3-C4 -104°; C1-C2-C9-C10 178°; O14-C15-N16-C17 85°; C15-N16-C17-C18 -153° | 0.0 |
| 2 | C1-C2-C3-C4 -106°; C1-C2-C9-C10 178°; O14-C15-N16-C17 61°; C15-N16-C17-C18 21° | 0.2 |
| 3 | C1-C2-C3-C4 -166°; C1-C2-C9-C10 74°; O14-C15-N16-C17 161°; C15-N16-C17-C18 173° | 3.0 |
| 4 | C1-C2-C3-C4 -107°; C1-C2-C9-C10 174°; O14-C15-N16-C17 58°; C15-N16-C17-C18 8° | 5.7 |
| 5 | C1-C2-C3-C4 -117°; C1-C2-C9-C10 -70°; O14-C15-N16-C17 105°; C15-N16-C17-C18 -155° | 7.2 |